Calculated proton affinities (gas phase, 298.15 K, machine-learned potential, ±2 kJ/mol)

**CC(C)(N)CCc1ccccc1**

ion formed: atom; proton affinity (kJ/mol)
- CC(C)([NH3+])CCc1ccccc1: N; 971

**COC(=O)CC(=O)NCCO**

- COC(=O)CC(=[OH+])NCCO: O; 928